**Proton affinities, calculated (gas phase, 298.15 K, machine-learned potential, ±0.5 kcal/mol)**

ON=Cc1ccsc1O:

ion formed: atom, proton affinity (kcal/mol)
- O[NH+]=Cc1ccsc1O: N, 210.2
- Oc1sccc1C=N[OH2+]: O, 186.0

OCCn1cc(F)cn1:

- OCCn1cc(F)c[nH+]1: N, 218.8

C=CCOC(C)=N:

- C=CCOC(C)=[NH2+]: N, 226.4
- C=CC[OH+]C(C)=N: O, 187.3